A distorted molecule: calculated forces (eV/Å, ±0.009) and positions (Å); atoms in the order of the SMILES, hydrogens last

O=Cc1cc(-c2ccc(F)cc2)on1:

Energy above the relaxed shape: 2.493 eV

20
forces, positions
O -6.416 2.784 5.835 4.653 2.042 -0.648
C 4.513 -2.591 -4.678 3.554 2.532 0.364
C 1.448 -0.046 -0.791 2.238 1.879 0.480
C -0.077 -0.092 -0.064 1.722 0.775 -0.243
C 0.051 -0.078 -0.093 0.480 0.606 0.283
C -0.037 -0.016 0.003 -0.603 -0.334 0.022
C 0.031 0.004 -0.016 -0.445 -1.322 -0.952
C 0.000 0.007 0.004 -1.463 -2.227 -1.212
C -0.016 -0.016 -0.004 -2.637 -2.126 -0.486
F 0.019 0.020 0.007 -3.624 -2.997 -0.733
C 0.019 -0.010 -0.024 -2.827 -1.158 0.485
C 0.007 0.024 0.027 -1.801 -0.259 0.736
O 0.130 0.122 0.033 0.268 1.534 1.246
N -0.160 0.214 0.279 1.383 2.336 1.365
H 0.504 -0.342 -0.560 3.712 3.387 1.037
H 0.011 0.024 0.031 2.214 0.223 -1.022
H -0.006 -0.005 0.005 0.477 -1.387 -1.511
H 0.000 -0.001 -0.003 -1.359 -2.998 -1.960
H -0.021 0.003 0.017 -3.760 -1.118 1.024
H -0.002 -0.007 -0.010 -1.927 0.503 1.491